Conformers (calculated, gas phase, atoms numbered as in the SMILES, hydrogens last, from a machine-learned potential, ±0.004 eV)

C=C[C@@H]1Cc2c1ccc1cccc(C(C)=O)c21:

conformer: shape | relative energy (eV)
- 1: C1-C2-C3-C4 -132°; C12-C13-C14-C15 27° | 0.000
- 2: C1-C2-C3-C4 103°; C12-C13-C14-C15 -26° | 0.011
- 3: C1-C2-C3-C4 103°; C12-C13-C14-C15 120° | 0.089
- 4: C1-C2-C3-C4 -132°; C12-C13-C14-C15 -121° | 0.090

CC(=O)OC/C=N\CF:

- 1: C1-C2-O4-C5 179°; C2-O4-C5-C6 76°; O4-C5-C6-N7 178°; C6-N7-C8-F9 -4° | 0.000
- 2: C1-C2-O4-C5 -177°; C2-O4-C5-C6 78°; O4-C5-C6-N7 -130°; C6-N7-C8-F9 177° | 0.106
- 3: C1-C2-O4-C5 -180°; C2-O4-C5-C6 180°; O4-C5-C6-N7 91°; C6-N7-C8-F9 -174° | 0.195